Geometry and vibrations, calculated (gas phase, Å, at the energy minimum):

**Br[C@@H]1C=C[C@H](Oc2ccccc2)C=C1, C12H11BrO**

25
Br[C@@H]1C=C[C@H](Oc2ccccc2)C=C1
C 0.9450 -2.3400 0.2489
C -0.8262 1.3451 -1.4120
C -2.0943 0.9353 -1.4426
C 1.4687 -0.0021 0.0737
H -2.7791 1.0256 1.9666
H -0.2454 1.4061 -2.3231
C 0.5200 -1.0184 0.1163
H -0.4653 1.7796 2.0182
H 4.2879 -1.8534 0.3641
H 2.6079 -3.6827 0.4429
C 2.2922 -2.6550 0.3392
H 0.0103 2.8831 -0.2451
H -0.5345 -0.8113 0.0500
C -2.2196 1.1498 1.0496
H 3.5431 0.4979 0.1272
O 1.2011 1.3353 -0.0527
C -0.1434 1.8035 -0.1602
C -2.9230 0.8104 -0.2151
H -3.8737 1.3289 -0.3071
C -0.9514 1.5590 1.0768
C 2.8270 -0.3104 0.1639
Br -3.5199 -1.0883 -0.0804
H -2.5601 0.6523 -2.3765
C 3.2330 -1.6279 0.2954
H 0.1997 -3.1225 0.2821

Vibrational wavenumbers, cm⁻¹: 24, 33, 72, 121, 198, 208, 225, 251, 328, 369, 419, 469, 491, 517, 539, 575, 587, 622, 701, 734, 748, 764, 776, 809, 833, 903, 914, 936, 960, 979, 996, 997, 1004, 1016, 1036, 1044, 1085, 1105, 1127, 1161, 1169, 1183, 1195, 1216, 1248, 1319, 1352, 1358, 1377, 1392, 1414, 1439, 1490, 1530, 1637, 1649, 1678, 1722, 3026, 3107, 3178, 3178, 3183, 3190, 3196, 3198, 3204, 3211, 3250
Zero-point energy: 520.2 kJ/mol
Entropy at 298.15 K (vibrations below 60 cm^-1 counted as 60): 459.2 J/(mol K)
Rotational constants (GHz): 0.901, 0.334, 0.268

**Br[C@@H]1C=C[C@H](c2cccs2)C=C1, C10H9BrS**

21
Br[C@@H]1C=C[C@H](c2cccs2)C=C1
C 0.8835 2.0600 1.2150
C -0.9940 -2.0049 -1.7609
C -1.4462 0.2258 -0.7959
C 0.4210 0.8804 0.7007
H 1.1276 -2.3556 -2.2079
H 1.0065 2.9502 0.6156
C 0.4408 -1.6287 -1.7961
S 0.3447 -0.3356 1.9178
H 1.9487 -0.2405 -1.3684
Br -1.1894 -3.5933 -0.5718
H 0.1600 1.5271 -1.2645
C -1.8974 -0.9401 -1.2593
H 1.0647 0.3988 4.1267
C 0.9328 0.7396 3.1138
H -2.1458 0.9656 -0.4277
C 1.1790 1.9815 2.6043
H -1.3312 -2.4082 -2.7121
C 0.0086 0.5882 -0.7203
C 0.8895 -0.4619 -1.3325
H -2.9577 -1.1527 -1.2698
H 1.5542 2.8040 3.1930

Vibrational wavenumbers, cm⁻¹: 22, 22, 104, 113, 203, 234, 276, 299, 398, 440, 536, 537, 576, 584, 605, 661, 712, 731, 758, 770, 821, 840, 875, 900, 913, 925, 985, 995, 1000, 1023, 1060, 1099, 1120, 1170, 1185, 1188, 1220, 1225, 1300, 1346, 1376, 1396, 1417, 1442, 1479, 1574, 1678, 1723, 3010, 3108, 3169, 3170, 3192, 3194, 3204, 3223, 3253
Zero-point energy: 420.9 kJ/mol
Entropy at 298.15 K (vibrations below 60 cm^-1 counted as 60): 437.3 J/(mol K)
Rotational constants (GHz): 1.297, 0.350, 0.307

**Br[C@@H]1C=C[C@@H](c2cccs2)C=C1, C10H9BrS**

21
Br[C@@H]1C=C[C@@H](c2cccs2)C=C1
H -0.8921 1.2955 1.6887
H -0.2800 -4.1162 2.0026
C 0.0098 2.4461 0.1901
S 1.5103 -1.2245 0.8338
H 2.2072 -3.2760 1.9507
H -0.3088 -0.6428 -2.1858
C -0.2320 0.2321 -1.5525
H 0.7178 1.3749 -3.0349
Br -0.5095 4.0418 -2.0934
C 0.3421 1.3403 -2.0215
C -0.1814 -1.1125 0.5307
C -0.8327 -2.2248 0.9857
C -0.7688 0.0930 -0.1574
C 0.0412 -3.1754 1.5839
H -1.9011 -2.3550 0.8930
C 0.4976 2.5694 -1.2055
H 1.5133 2.9543 -1.2456
C 1.3414 -2.7619 1.5695
H 0.1352 3.3086 0.8304
C -0.5635 1.3367 0.6578
H -1.8459 -0.1037 -0.2204

Vibrational wavenumbers, cm⁻¹: 23, 28, 78, 93, 199, 215, 324, 341, 347, 430, 534, 549, 576, 581, 605, 662, 711, 733, 761, 770, 822, 842, 875, 892, 914, 933, 979, 990, 1001, 1024, 1060, 1099, 1124, 1170, 1183, 1189, 1219, 1227, 1299, 1336, 1374, 1395, 1416, 1442, 1480, 1576, 1678, 1722, 3002, 3105, 3169, 3170, 3193, 3195, 3206, 3224, 3254
Zero-point energy: 420.7 kJ/mol
Entropy at 298.15 K (vibrations below 60 cm^-1 counted as 60): 441.1 J/(mol K)
Rotational constants (GHz): 2.378, 0.238, 0.235

**C#C[C@@H]1C=C[C@@H](Br)C=C1, C8H7Br**

16
C#C[C@@H]1C=C[C@@H](Br)C=C1
H 0.5187 -2.6530 0.4982
C 0.2590 -1.6039 0.4614
C -0.1196 0.9521 -1.9868
H -0.4774 2.2378 0.3826
C -0.2794 -1.0837 -0.6406
H 1.5266 -0.9804 2.0681
H 0.7618 1.8654 -3.8646
H -0.4467 -1.7064 -1.5091
Br -0.5992 -1.5193 3.1602
C 0.5267 -0.8029 1.6810
C -0.2974 1.1729 0.4416
H 0.4877 1.2773 2.3831
C 0.2416 0.6461 1.5403
C 0.3493 1.4375 -2.9850
H -1.7719 0.4001 -0.8659
C -0.6800 0.3605 -0.7644

Vibrational wavenumbers, cm⁻¹: 36, 110, 122, 218, 257, 362, 410, 442, 523, 560, 580, 647, 662, 669, 758, 787, 876, 920, 950, 989, 999, 1025, 1048, 1126, 1172, 1184, 1223, 1289, 1328, 1374, 1416, 1442, 1682, 1726, 2173, 2992, 3108, 3178, 3179, 3197, 3199, 3462
Zero-point energy: 319.4 kJ/mol
Entropy at 298.15 K (vibrations below 60 cm^-1 counted as 60): 389.8 J/(mol K)
Rotational constants (GHz): 4.077, 0.517, 0.485

**C#C[C@@H]1C=C[C@H](C#C)C=C1, C10H8**

18
C#C[C@@H]1C=C[C@H](C#C)C=C1
H -4.5759 -0.0186 0.0711
C 1.5887 0.0110 -0.2398
H 1.2796 2.1949 -0.1164
C 2.1911 0.0815 -2.8444
C 0.8411 -1.2512 0.0975
C 1.9231 0.0492 -1.6699
C -2.4243 -0.0288 0.7836
C -1.0261 -0.0349 1.2349
H 1.2947 -2.1787 -0.2260
H -1.0521 -0.0627 2.3308
C -0.3173 -1.2713 0.7506
H -0.8045 -2.2151 0.9569
C 0.8323 1.2496 0.1604
C -3.5689 -0.0232 0.4068
C -0.3261 1.2292 0.8134
H 2.4230 0.1100 -3.8797
H -0.8194 2.1582 1.0665
H 2.5410 0.0009 0.3036

Vibrational wavenumbers, cm⁻¹: 30, 136, 138, 147, 233, 357, 362, 386, 482, 545, 556, 592, 592, 643, 644, 658, 659, 717, 741, 880, 897, 936, 992, 997, 1014, 1020, 1062, 1116, 1184, 1223, 1295, 1298, 1326, 1342, 1393, 1440, 1691, 1738, 2172, 2172, 2995, 2997, 3172, 3173, 3191, 3193, 3463, 3464
Zero-point energy: 367.6 kJ/mol
Entropy at 298.15 K (vibrations below 60 cm^-1 counted as 60): 387.2 J/(mol K)
Rotational constants (GHz): 2.754, 0.810, 0.804

**C#C[C@@H]1C=C[C@@H](C#C)C=C1, C10H8**

18
C#C[C@@H]1C=C[C@@H](C#C)C=C1
H 1.9933 0.2491 1.4847
H -2.2971 0.6640 0.7223
H 2.2979 -0.6621 -0.7246
C 0.0979 -3.0879 -2.2280
C 0.1927 -0.5517 -1.3840
H -0.4079 -0.0691 2.2596
H -0.0611 4.0933 2.5640
C 0.1410 -1.9435 -1.8523
C -0.1415 1.9424 1.8541
C -1.1410 -0.1279 -0.8302
C 1.1417 0.1299 0.8279
C -1.3104 0.3672 0.3922
H 0.0582 -4.0964 -2.5565
C 1.3111 -0.3655 -0.3946
C -0.1921 0.5519 1.3822
H -1.9927 -0.2464 -1.4869
C -0.0986 3.0857 2.2328
H 0.4087 0.0669 -2.2628

Vibrational wavenumbers, cm⁻¹: 33, 102, 125, 171, 238, 347, 359, 430, 480, 515, 534, 578, 643, 644, 656, 657, 658, 699, 755, 864, 903, 939, 986, 995, 1021, 1022, 1057, 1118, 1184, 1224, 1290, 1303, 1329, 1347, 1394, 1440, 1693, 1738, 2172, 2172, 3000, 3001, 3171, 3172, 3190, 3192, 3464, 3465
Zero-point energy: 367.7 kJ/mol
Entropy at 298.15 K (vibrations below 60 cm^-1 counted as 60): 387.9 J/(mol K)
Rotational constants (GHz): 4.126, 0.765, 0.695